**Calculated conformers of C#C[C@H]1CN[C@](O)(Cl)[C@@]2(CC)NCN[C@H]12 (isolated molecules, atoms numbered as in the SMILES, hydrogens last, from a machine-learned potential, ±0.004 eV)**

| conformer | shape | relative energy (eV) |
| --- | --- | --- |
| 1 | N5-C6-O7-H21 157°; C6-C9-C10-C11 105°; C2 on C3 equatorial; O7 on C6 axial; Cl8 on C6 equatorial; C10 on C9 axial; N12 on C9 equatorial; N14 on C15 equatorial; hydrogen bond O7-H···N12 2.08 Å | 0.000 |
| 2 | N5-C6-O7-H21 143°; C6-C9-C10-C11 93°; hydrogen bond O7-H···N12 1.91 Å | 0.091 |
| 3 | N5-C6-O7-H21 158°; C6-C9-C10-C11 -41°; C2 on C3 equatorial; O7 on C6 axial; Cl8 on C6 equatorial; C10 on C9 axial; N12 on C9 equatorial; N14 on C15 equatorial; hydrogen bond O7-H···N12 2.08 Å | 0.115 |
| 4 | N5-C6-O7-H21 -49°; C6-C9-C10-C11 -174°; C2 on C3 equatorial; O7 on C6 axial; Cl8 on C6 equatorial; C10 on C9 axial; N12 on C9 equatorial; N14 on C15 equatorial; hydrogen bond N12-H···O7 2.29 Å | 0.122 |
| 5 | N5-C6-O7-H21 -46°; C6-C9-C10-C11 -170°; C2 on C3 equatorial; O7 on C6 axial; Cl8 on C6 equatorial; C10 on C9 axial; N12 on C9 equatorial; N14 on C15 equatorial | 0.146 |